Computed conformers (gas phase, atoms numbered as in the SMILES, hydrogens last, ±0.4 kJ/mol)

C[Si](C)(CS(N)(=O)=O)[C@@]1(CO)CCC[C@@H]2[C@@H](CO)C[C@@H]21

conformer: shape | energy above the lowest (kJ/mol)
1: C1-Si2-C4-S5 21°; Si2-C4-S5-N6 172°; C4-S5-N6-H29 123°; C1-Si2-C9-C10 33°; Si2-C9-C10-O11 55° | 0.0
2: C1-Si2-C4-S5 -79°; Si2-C4-S5-N6 169°; C4-S5-N6-H29 124°; C1-Si2-C9-C10 -86°; Si2-C9-C10-O11 53° | 2.4
3: C1-Si2-C4-S5 -73°; Si2-C4-S5-N6 -76°; C4-S5-N6-H29 114°; C1-Si2-C9-C10 152°; Si2-C9-C10-O11 57° | 6.5
4: C1-Si2-C4-S5 -79°; Si2-C4-S5-N6 168°; C4-S5-N6-H29 -118°; C1-Si2-C9-C10 -177°; Si2-C9-C10-O11 -39°; hydrogen bond O11-H···O7 1.99 Å | 6.5
5: C1-Si2-C4-S5 25°; Si2-C4-S5-N6 -68°; C4-S5-N6-H29 -124°; C1-Si2-C9-C10 39°; Si2-C9-C10-O11 170°; Si2 on C9 axial; C10 on C9 equatorial; C16 on C15 axial; C19 on C20 axial; hydrogen bond O18-H···O7 2.03 Å | 8.4

C[Si](C)(CS(N)(=O)=O)[C@@]1(CO)CCC[C@H]2[C@@H](CO)C[C@@H]21

1: C1-Si2-C4-S5 -24°; Si2-C4-S5-N6 -176°; C4-S5-N6-H29 -119°; C1-Si2-C9-C10 73°; Si2-C9-C10-O11 -58°; Si2 on C9 equatorial; C10 on C9 axial; C16 on C15 equatorial; C19 on C20 equatorial; hydrogen bond O11-H···O8 1.93 Å | 0.0
2: C1-Si2-C4-S5 84°; Si2-C4-S5-N6 -169°; C4-S5-N6-H29 116°; C1-Si2-C9-C10 43°; Si2-C9-C10-O11 53°; Si2 on C9 equatorial; C10 on C9 axial; C16 on C15 equatorial; C19 on C20 equatorial | 0.3
3: C1-Si2-C4-S5 75°; Si2-C4-S5-N6 -47°; C4-S5-N6-H29 87°; C1-Si2-C9-C10 -71°; Si2-C9-C10-O11 42°; Si2 on C9 equatorial; C10 on C9 axial; C16 on C15 equatorial; C19 on C20 equatorial; hydrogen bond N6-H···O11 2.00 Å | 1.4
4: C1-Si2-C4-S5 -39°; Si2-C4-S5-N6 -171°; C4-S5-N6-H29 116°; C1-Si2-C9-C10 -41°; Si2-C9-C10-O11 -55°; Si2 on C9 equatorial; C10 on C9 axial; C16 on C15 equatorial; C19 on C20 equatorial | 3.9
5: C1-Si2-C4-S5 -57°; Si2-C4-S5-N6 170°; C4-S5-N6-H29 -121°; C1-Si2-C9-C10 153°; Si2-C9-C10-O11 48°; Si2 on C9 equatorial; C10 on C9 axial; C16 on C15 equatorial; C19 on C20 equatorial | 4.1